## Electron affinities of radicals, computed (isolated molecules, 298.15 K, ±2 kJ/mol)

radical	anion	electron affinity (kJ/mol)
C=CCC[C](C#N)C=C	C=CCC[C-](C#N)C=C	171
C=CCC[C](C=C)C(=O)O	C=CCC[C-](C=C)C(=O)O	180
C=CCCC(C=C)C([O])=O	C=CCCC(C=C)C(=O)[O-]	347
C=CCC[C](C=C)C(=O)OC	C=CCC[C-](C=C)C(=O)OC	173
C=CCC[C](C=C)C(C)=O	C=CCC[C-](C=C)C(C)=O	176
[CH2]C(=O)C(C=C)CCC=C	C=CCCC(C=C)C([CH2-])=O	199